Distorted molecules: calculated positions (Å), relaxed positions (Å), forces (kJ/mol/Å, ±0.9) and work on the way back, half of force times distance (kJ/mol); atoms in the order of the SMILES, hydrogens last

CCC/C(O)=C\c1ccc(C)cc1

{"atoms": ["C", "C", "C", "C", "O", "C", "C", "C", "C", "C", "C", "C", "C", "H", "H", "H", "H", "H", "H", "H", "H", "H", "H", "H", "H", "H", "H", "H", "H"],
 "positions": [[-3.014, 1.192, -2.311], [-1.853, 0.23, -2.408], [-0.573, 0.796, -2.127], [0.524, -0.15, -2.25], [0.746, -0.409, -3.642], [1.305, -0.77, -1.336], [1.151, -0.585, 0.154], [2.392, -0.542, 0.955], [2.17, -0.373, 2.324], [0.968, -0.267, 3.005], [0.899, -0.014, 4.451], [-0.255, -0.393, 2.167], [-0.063, -0.509, 0.776], [-3.984, 0.763, -2.518], [-2.9, 2.128, -2.936], [-3.018, 1.615, -1.238], [-2.145, -0.597, -1.814], [-1.932, -0.188, -3.455], [-0.573, 1.171, -1.005], [-0.37, 1.547, -2.818], [1.531, -1.09, -3.719], [2.11, -1.35, -1.568], [3.276, -0.598, 0.495], [3.062, -0.364, 2.898], [0.501, 0.907, 4.694], [0.065, -0.791, 4.892], [1.813, -0.266, 4.937], [-1.174, -0.306, 2.703], [-1.034, -0.678, 0.216]],
 "relaxed_positions": [[-3.006, 1.251, -2.247], [-1.907, 0.214, -2.416], [-0.532, 0.795, -2.084], [0.576, -0.189, -2.248], [0.802, -0.436, -3.578], [1.309, -0.768, -1.285], [1.155, -0.598, 0.165], [2.296, -0.535, 0.97], [2.199, -0.383, 2.349], [0.958, -0.293, 2.977], [0.846, -0.113, 4.464], [-0.182, -0.377, 2.178], [-0.09, -0.535, 0.801], [-3.984, 0.84, -2.499], [-2.829, 2.113, -2.89], [-3.048, 1.609, -1.217], [-2.102, -0.646, -1.773], [-1.895, -0.16, -3.441], [-0.524, 1.187, -1.068], [-0.331, 1.629, -2.761], [1.496, -1.095, -3.656], [2.136, -1.4, -1.601], [3.272, -0.6, 0.508], [3.101, -0.333, 2.944], [0.509, 0.893, 4.712], [0.127, -0.813, 4.889], [1.806, -0.274, 4.951], [-1.16, -0.338, 2.642], [-0.994, -0.64, 0.219]],
 "forces": [[37.9, 259.2, 155.5], [-358.5, -119.0, -296.3], [137.6, 47.8, 404.7], [201.4, -198.7, -166.6], [201.5, -155.8, 108.0], [-282.0, 230.5, 197.0], [317.3, -15.2, -70.8], [-705.9, 34.7, 84.7], [126.8, -23.3, -34.1], [-238.7, -19.6, -302.9], [-230.0, -405.5, 72.4], [400.0, 68.9, 106.4], [-327.9, -55.1, 94.9], [-6.5, -22.2, -4.0], [-0.2, -109.4, 34.7], [-28.7, -60.3, -132.6], [24.3, -93.2, 92.2], [58.4, 32.2, 81.8], [10.8, -22.0, -222.5], [33.4, 171.7, -85.6], [-230.8, 198.4, 31.4], [189.4, -144.5, -110.8], [318.9, -22.3, -129.9], [67.6, 18.5, 75.5], [-35.4, 201.5, 49.2], [189.9, 164.5, -78.9], [60.7, 20.6, 44.8], [-72.8, -14.6, -27.7], [141.4, 31.9, 29.3]],
 "work": [[12.8], [11.8], [11.5], [8.9], [11.2], [4.7], [0.3], [34.6], [1.5], [5.7], [26.6], [15.7], [6.3], [-0.9], [1.6], [-0.8], [4.7], [2.1], [7.1], [5.3], [4.5], [7.9], [-1.5], [3.3], [-1.1], [4.2], [0.0], [0.6], [3.5]]}

Sum of the work: 192.4 kJ/mol. Energy above the relaxed shape: 197.3 kJ/mol

C#C/C=C\[C@@H]1C[C@H]1OC(C)=O

{"atoms": ["C", "C", "C", "C", "C", "C", "C", "O", "C", "C", "O", "H", "H", "H", "H", "H", "H", "H", "H", "H", "H"],
 "positions": [[-2.565, -3.385, -0.303], [-2.557, -2.35, -0.926], [-2.564, -1.137, -1.675], [-1.843, -0.055, -1.342], [-0.957, 0.034, -0.176], [-0.825, 1.356, 0.569], [0.29, 0.854, -0.27], [1.409, 0.293, 0.381], [2.392, 1.177, 0.672], [3.405, 0.343, 1.268], [2.335, 2.344, 0.392], [-2.572, -4.294, 0.246], [-3.19, -1.112, -2.555], [-1.917, 0.823, -1.973], [-0.877, -0.857, 0.43], [-1.385, 2.206, 0.209], [-0.699, 1.294, 1.639], [0.529, 1.362, -1.192], [4.2, 1.238, 1.777], [3.173, -0.183, 2.124], [4.081, -0.101, 0.619]],
 "relaxed_positions": [[-2.565, -3.385, -0.303], [-2.557, -2.35, -0.926], [-2.564, -1.137, -1.675], [-1.843, -0.055, -1.342], [-0.957, 0.034, -0.176], [-0.825, 1.356, 0.569], [0.29, 0.854, -0.27], [1.409, 0.293, 0.381], [2.392, 1.177, 0.672], [3.538, 0.492, 1.353], [2.335, 2.344, 0.392], [-2.572, -4.294, 0.246], [-3.19, -1.112, -2.555], [-1.917, 0.823, -1.973], [-0.877, -0.857, 0.43], [-1.385, 2.206, 0.209], [-0.699, 1.294, 1.639], [0.529, 1.362, -1.192], [4.2, 1.238, 1.777], [3.173, -0.183, 2.124], [4.081, -0.101, 0.619]],
 "forces": [[-0.2, -0.2, 0.3], [-0.2, 2.3, -1.1], [1.3, -3.1, 2.8], [0.2, 0.4, 1.9], [-4.1, 2.2, -4.2], [-0.4, -0.2, 1.5], [-6.3, -8.3, 1.5], [-106.1, 27.8, -45.8], [-161.7, -37.3, -102.9], [467.5, 540.2, 264.4], [39.0, -25.7, 30.0], [0.2, 0.0, -0.2], [-1.7, 0.8, -2.1], [0.2, -0.1, 0.1], [0.6, -0.6, 0.8], [-1.1, -0.6, -0.4], [-0.6, 0.1, -0.5], [0.2, 0.4, -1.2], [-190.9, -231.7, -124.3], [-98.5, -145.3, 115.7], [62.6, -121.2, -135.9]],
 "work": [[0.0], [0.0], [0.0], [0.0], [0.0], [0.0], [0.0], [0.0], [0.0], [82.6], [0.0], [0.0], [0.0], [0.0], [0.0], [0.0], [0.0], [0.0], [0.0], [0.0], [0.0]]}

Sum of the work: 82.6 kJ/mol. Energy above the relaxed shape: 97.6 kJ/mol